# Geometry and vibrations (computed, gas phase, Å, at the energy minimum)

## C[C@]1([C@@](C)(Cc2nn[nH]n2)[C@H](NO)C(=O)F)C[C@H](CCO)CS1, C13H22FN5O3S

45
C[C@]1([C@@](C)(Cc2nn[nH]n2)[C@H](NO)C(=O)F)C[C@H](CCO)CS1
H 1.1318 2.2774 -2.9949
C -0.3595 -1.6232 0.9316
C 1.0085 0.2159 -2.3788
C -2.2441 -0.0550 1.4116
O -1.1616 1.8750 3.6611
N 1.4608 0.1335 2.1269
F -0.4140 -0.1340 4.1555
H -2.3718 1.8142 -0.4805
C -0.5548 0.9207 3.3194
H -1.6770 -3.9343 4.4890
C -0.6198 0.5106 -0.4478
C 0.0802 -0.9824 -2.5610
H -2.5748 0.9716 1.5480
N -1.0888 -3.4492 3.8329
H 0.8804 1.8629 -5.4395
H 2.0401 -0.0938 -2.5610
C 0.1241 0.6873 1.9799
H 3.0127 1.7884 -4.5871
S -1.4623 -0.5169 -1.7348
H -0.1465 -1.2018 -3.6031
O 2.6254 0.9377 -4.8008
H -1.0190 2.3756 -1.4474
C 1.2113 1.0743 -4.7589
N 0.6412 -2.6657 2.9756
C -0.4425 -2.3813 2.2101
H 0.2510 1.6921 1.5850
H 1.2406 1.6016 -0.7135
H 1.4210 -0.7423 2.6430
N -1.5567 -2.8795 2.7350
H -0.9707 2.5386 0.3065
N 0.2100 -3.3430 4.0071
H 2.9290 1.2705 2.5339
H -0.3910 1.5041 -3.4115
H -1.0163 -2.1038 0.2083
C -0.7749 -0.1323 0.9852
H 0.4996 -1.8778 -2.1021
C -1.2872 1.8906 -0.5120
H 0.8204 0.1318 -5.1406
C 0.6887 1.3446 -3.3580
C 0.8583 0.5957 -0.9031
H 0.6623 -1.7216 0.5695
H 1.4659 -0.0797 -0.3064
H -2.8670 -0.5266 0.6511
O 2.1483 1.0186 3.0313
H -2.4113 -0.5891 2.3453

Frequencies (harmonic, cm-1): 28, 33, 49, 67, 75, 80, 84, 97, 110, 113, 147, 153, 179, 186, 210, 230, 248, 256, 262, 275, 283, 298, 305, 310, 320, 346, 369, 375, 388, 407, 429, 453, 498, 519, 528, 561, 607, 626, 652, 687, 710, 733, 741, 753, 785, 816, 829, 845, 858, 890, 906, 920, 936, 944, 948, 971, 990, 1023, 1036, 1044, 1053, 1064, 1069, 1094, 1104, 1107, 1113, 1148, 1152, 1162, 1168, 1188, 1191, 1196, 1209, 1244, 1253, 1262, 1272, 1281, 1293, 1309, 1318, 1330, 1352, 1355, 1364, 1384, 1386, 1389, 1415, 1419, 1423, 1428, 1477, 1483, 1486, 1494, 1496, 1501, 1506, 1515, 1517, 1524, 1540, 1555, 1886, 3013, 3029, 3042, 3044, 3048, 3049, 3058, 3072, 3074, 3096, 3114, 3115, 3122, 3124, 3125, 3131, 3140, 3146, 3459, 3658, 3835, 3842
Zero-point energy: 232.1 kcal/mol
Entropy at 298.15 K (vibrations below 60 cm^-1 counted as 60): 672.5 J/(mol K)
Rotational constants (GHz): 0.419, 0.144, 0.135

## C[C@@](Cc1nn[nH]n1)([C@H](NO)C(=O)F)[C@@]1(C)C[C@H](CCO)CS1, C13H22FN5O3S

45
C[C@@](Cc1nn[nH]n1)([C@H](NO)C(=O)F)[C@@]1(C)C[C@H](CCO)CS1
C -0.8531 3.4199 -0.5982
C 0.3549 -3.8305 -0.4127
C 0.5996 -1.4446 0.3744
O -0.0489 2.7864 3.3645
H 1.1054 -2.3443 -2.8560
S 1.3549 -0.1831 -1.8945
C 1.3554 -1.9882 -1.8584
H 2.3431 -2.3656 -1.5827
C 0.0983 2.2871 -0.7613
H 0.9151 -4.6718 -2.3132
H 3.0355 -0.2629 0.3530
C -0.8108 0.3276 2.4893
H -1.3167 -5.0754 -2.8574
H 0.5909 2.4774 4.0105
C -0.2308 1.0148 0.0694
O -1.1421 -4.4598 -2.1450
H -0.2401 -1.4627 1.0656
C 0.1188 -4.7774 -1.5696
C 0.3167 -2.3606 -0.8130
H 1.0967 2.6529 -0.5263
N -2.5701 4.6673 -0.8459
H 1.3272 -4.0639 0.0315
H -0.4026 -4.0141 0.3521
H 0.5508 3.1690 1.5723
H -1.8671 -0.4365 0.0968
C -1.5335 0.4232 -0.4797
N -1.7187 5.1732 0.0215
H 0.0937 1.9979 -1.8112
H -0.6680 -2.1358 -1.2228
H -2.3284 1.1664 -0.4566
C 2.2429 0.4350 0.6201
C -0.5201 1.4687 1.5394
H 1.4583 -1.8427 0.9209
N -0.6309 4.4482 0.2151
H 0.1302 -5.8092 -1.2088
O -1.8491 -0.2139 2.6528
H 2.5650 1.4281 0.3133
N 0.5123 2.3164 2.1212
H 2.1186 0.4380 1.6996
H -1.3881 0.1186 -1.5139
C 0.9564 -0.0059 -0.0847
F 0.2735 -0.0665 3.1916
H -1.4741 2.0072 1.4986
N -2.0345 3.5461 -1.2541
H -1.8865 6.0461 0.4924

Frequencies (harmonic, cm-1): 24, 32, 40, 66, 77, 82, 95, 98, 106, 123, 142, 153, 176, 186, 199, 218, 250, 262, 265, 274, 288, 292, 300, 313, 340, 352, 363, 384, 390, 414, 418, 442, 499, 527, 538, 551, 561, 596, 610, 671, 700, 734, 745, 775, 788, 818, 829, 850, 877, 898, 913, 917, 925, 949, 967, 969, 1000, 1035, 1043, 1062, 1072, 1078, 1092, 1097, 1102, 1110, 1128, 1139, 1140, 1160, 1166, 1186, 1192, 1208, 1226, 1244, 1249, 1262, 1266, 1277, 1290, 1306, 1320, 1330, 1342, 1353, 1372, 1383, 1390, 1404, 1409, 1425, 1428, 1456, 1476, 1477, 1479, 1488, 1493, 1494, 1502, 1513, 1515, 1530, 1532, 1540, 1884, 3005, 3009, 3024, 3030, 3038, 3046, 3049, 3058, 3072, 3075, 3090, 3115, 3119, 3125, 3127, 3136, 3145, 3152, 3497, 3659, 3827, 3861
Zero-point energy: 232.0 kcal/mol
Entropy at 298.15 K (vibrations below 60 cm^-1 counted as 60): 671.9 J/(mol K)
Rotational constants (GHz): 0.376, 0.155, 0.135

## C[C@]1(C(N)=O)CC[C@H](S(C)(=O)=O)CS1, C8H15NO3S2

29
C[C@]1(C(N)=O)CC[C@H](S(C)(=O)=O)CS1
S -0.5883 -0.3965 -1.9400
N 0.0691 1.9490 -3.6062
O 1.0306 -2.3601 2.1745
H -2.1548 -1.3831 3.2731
H -0.7665 -2.4500 -0.8227
H 0.1826 1.0083 -3.9363
H -1.7520 -0.8112 0.7249
H -1.0272 -2.4308 4.1718
C 0.0615 0.3264 1.1050
C -0.2200 -1.5370 -0.5937
H 2.1441 0.0264 -0.7435
S -0.3859 -2.2441 1.9677
H 1.1221 0.1019 1.2265
C -0.1527 1.4302 0.0716
H 2.3462 1.7541 -1.0362
O -0.2823 3.3394 -1.8631
H 0.8432 -1.7746 -0.5701
O -1.1456 -3.3947 1.5681
H -0.1828 2.6727 -4.2541
C 1.8399 0.8519 -1.3832
H 0.3773 2.3282 0.3896
H -1.2098 1.6927 0.0215
H 2.1694 0.6353 -2.3967
H -0.5544 -0.7526 3.8007
H -0.2931 0.6972 2.0674
C 0.3249 1.0713 -1.3344
C -1.1095 -1.6181 3.4537
C -0.0161 2.2305 -2.2815
C -0.6700 -0.9628 0.7457

Frequencies (harmonic, cm-1): 42, 48, 59, 121, 157, 184, 193, 199, 210, 248, 258, 282, 297, 309, 325, 342, 364, 371, 434, 447, 458, 505, 535, 563, 580, 651, 732, 770, 778, 801, 816, 851, 875, 945, 951, 967, 985, 1004, 1043, 1084, 1100, 1130, 1139, 1176, 1186, 1207, 1219, 1268, 1292, 1301, 1348, 1354, 1364, 1369, 1389, 1392, 1415, 1460, 1466, 1475, 1478, 1496, 1507, 1514, 1624, 1762, 3042, 3052, 3056, 3059, 3064, 3070, 3097, 3109, 3121, 3130, 3141, 3167, 3182, 3593, 3730
Zero-point energy: 148.4 kcal/mol
Entropy at 298.15 K (vibrations below 60 cm^-1 counted as 60): 513.1 J/(mol K)
Rotational constants (GHz): 1.362, 0.293, 0.274

## CC(C)(C)[C@H]1CCC[C@@H](Cc2ccccc2)O1, C16H24O

41
CC(C)(C)[C@H]1CCC[C@@H](Cc2ccccc2)O1
C -1.7895 -4.1285 -0.9316
C -1.3798 0.8699 -0.2136
C 2.8233 0.6694 -0.5594
H -1.7989 0.5108 0.7393
H 1.3333 -1.5367 0.1700
H 1.2027 2.9101 -0.1156
C 2.9929 0.9275 1.9188
C -0.7795 -3.4241 -1.5793
H 3.9266 0.3667 1.9728
H -0.0854 -1.4987 -2.2271
H 2.9400 -1.6107 0.9123
C -1.9812 -1.3499 -1.2417
H -1.7159 -5.2006 -0.8150
H 1.2518 2.9700 1.6470
C -2.9885 -2.0664 -0.5966
H 2.4835 0.8204 2.8788
H -1.1794 2.7089 -1.2715
H -0.7753 4.1348 0.7148
H -3.8549 -1.5391 -0.2165
C 0.7438 1.0395 0.8285
H 0.2628 0.7087 1.7639
C 2.1340 0.3912 0.7750
O -0.0071 0.5209 -0.2638
H -1.5956 0.4768 -2.2928
H -1.1847 2.8019 1.7807
C -0.7367 3.0495 0.8137
H 2.2236 0.2992 -1.3892
C -0.8765 -2.0463 -1.7324
C -2.0639 0.1460 -1.3636
H 3.2450 1.9786 1.7804
H 2.9978 1.7351 -0.7092
H 0.0843 -3.9480 -1.9649
C -1.5407 2.3788 -0.2935
H 3.7924 0.1690 -0.5835
H -3.1090 0.4604 -1.3899
H -3.6888 -3.9864 0.0579
C 1.9671 -1.1188 0.9500
C -2.8965 -3.4457 -0.4409
C 0.7093 2.5618 0.7944
H -2.5979 2.6418 -0.2222
H 1.5112 -1.3474 1.9155

Frequencies (harmonic, cm-1): 24, 38, 55, 64, 119, 140, 150, 215, 226, 255, 262, 264, 293, 304, 325, 340, 346, 386, 412, 425, 454, 462, 492, 517, 553, 569, 600, 629, 711, 763, 783, 823, 839, 858, 865, 890, 916, 923, 948, 953, 955, 959, 962, 986, 1003, 1006, 1019, 1041, 1046, 1050, 1074, 1082, 1111, 1121, 1134, 1142, 1170, 1175, 1198, 1225, 1234, 1236, 1248, 1270, 1295, 1304, 1312, 1334, 1345, 1352, 1363, 1366, 1383, 1397, 1399, 1401, 1408, 1413, 1430, 1474, 1481, 1485, 1487, 1488, 1493, 1497, 1502, 1509, 1514, 1529, 1533, 1632, 1654, 2935, 2951, 3021, 3024, 3026, 3027, 3034, 3040, 3043, 3077, 3082, 3092, 3093, 3096, 3099, 3105, 3112, 3124, 3128, 3164, 3176, 3186, 3193, 3205
Zero-point energy: 230.8 kcal/mol
Entropy at 298.15 K (vibrations below 60 cm^-1 counted as 60): 538.5 J/(mol K)
Rotational constants (GHz): 0.710, 0.319, 0.248

## COCSCC(C)(C)C, C7H16OS

25
COCSCC(C)(C)C
H -1.3769 0.6036 1.5542
H 0.6067 -4.5002 -0.2972
H -0.6389 2.1327 2.0351
C -1.2350 2.2627 -0.6239
H 1.0836 -2.7811 1.2521
H -0.7523 -4.2440 -1.4154
C 0.3715 -2.1064 0.7665
H -0.2026 -1.5778 1.5218
H -0.8226 -0.3839 -0.7845
S 1.3952 -0.9260 -0.1541
C 0.1005 0.1974 -0.7491
H 0.7282 -3.2677 -1.5740
H 0.3383 0.6643 1.9994
H -1.4150 3.2065 -0.1077
H 0.3657 0.4442 -1.7783
H -2.1601 1.6845 -0.6050
C 1.1782 2.3331 -0.0006
H -0.9953 2.4871 -1.6644
H 1.4351 2.5926 -1.0290
C -0.0956 1.4947 0.0451
H 1.0452 3.2596 0.5591
C 0.0500 -3.7551 -0.8722
C -0.4653 1.2012 1.4951
O -0.5549 -2.8116 -0.0089
H 2.0165 1.7898 0.4357

Frequencies (harmonic, cm-1): 41, 61, 88, 140, 178, 208, 228, 237, 280, 305, 321, 333, 384, 389, 404, 466, 477, 708, 733, 788, 854, 929, 934, 954, 956, 962, 985, 1049, 1054, 1132, 1166, 1184, 1216, 1228, 1290, 1307, 1313, 1321, 1346, 1398, 1400, 1425, 1464, 1469, 1482, 1486, 1493, 1496, 1498, 1512, 1513, 1520, 1527, 3011, 3020, 3022, 3023, 3028, 3043, 3082, 3095, 3097, 3100, 3103, 3105, 3108, 3112, 3134, 3151
Zero-point energy: 139.9 kcal/mol
Entropy at 298.15 K (vibrations below 60 cm^-1 counted as 60): 446.1 J/(mol K)
Rotational constants (GHz): 2.543, 0.703, 0.668

## O=[N+]([O-])/C=C/C[N+](=O)[O-], C3H4N2O4

13
O=[N+]([O-])/C=C/C[N+](=O)[O-]
O 0.8017 -0.9140 2.6936
O 0.5071 0.5791 -3.0967
H -1.1627 0.3764 -1.4211
C 0.1025 0.2335 0.3277
N -0.1682 -1.3734 2.1135
H -0.5517 1.9275 -0.7962
H 0.9725 0.6191 0.8389
O -0.8545 -2.3098 2.5014
N 0.7969 0.8628 -1.9485
C -0.5760 -0.7811 0.8448
O 1.9049 1.1658 -1.5411
C -0.3243 0.8730 -0.9466
H -1.4483 -1.2590 0.4304

Frequencies (harmonic, cm-1): 11, 42, 94, 134, 205, 304, 352, 474, 541, 629, 670, 742, 765, 863, 925, 952, 992, 1020, 1140, 1214, 1280, 1301, 1352, 1390, 1404, 1481, 1600, 1626, 1720, 3086, 3174, 3221, 3249
Zero-point energy: 54.3 kcal/mol
Entropy at 298.15 K (vibrations below 60 cm^-1 counted as 60): 390.7 J/(mol K)
Rotational constants (GHz): 4.797, 0.684, 0.633